Conformers of CCOC[P@@](C)CC(=O)C[C@@](C)(NN)[C@@H]1N[C@@H](Cl)O[C@@H]1C (computed, gas phase, atoms numbered as in the SMILES, hydrogens last, ±0.4 kJ/mol):

conformer: shape | relative energy (kJ/mol)
- 1: C1-C2-O3-C4 -75°; C2-O3-C4-P5 -178°; O3-C4-P5-C6 -53°; C4-P5-C7-C8 176°; P5-C7-C8-O9 94° | 0.00
- 2: C1-C2-O3-C4 179°; C2-O3-C4-P5 179°; O3-C4-P5-C6 -53°; C4-P5-C7-C8 178°; P5-C7-C8-O9 28° | 7.48
- 3: C1-C2-O3-C4 177°; C2-O3-C4-P5 -78°; O3-C4-P5-C6 -173°; C4-P5-C7-C8 173°; P5-C7-C8-O9 -94° | 9.87
- 4: C1-C2-O3-C4 67°; C2-O3-C4-P5 157°; O3-C4-P5-C6 -51°; C4-P5-C7-C8 87°; P5-C7-C8-O9 89°; hydrogen bond N14-H···O3 2.29 Å | 16.53
- 5: C1-C2-O3-C4 -71°; C2-O3-C4-P5 104°; O3-C4-P5-C6 67°; C4-P5-C7-C8 177°; P5-C7-C8-O9 -87° | 20.37